**Geometry (computed, isolated molecules, Å, at the energy minimum)**

30
C14H14O2
C 1.078 -2.611 -1.845
H -0.402 -3.003 -4.869
H 1.369 -3.999 -3.456
C -1.129 -0.058 1.530
H -1.494 1.993 1.097
C -0.667 1.366 1.448
C -0.300 1.866 2.848
H 1.917 0.708 -0.785
C -0.909 -1.493 -3.426
C -0.189 -2.589 -3.894
H -1.102 1.643 3.556
C 0.487 1.528 0.503
H 1.483 -1.502 0.419
H 0.591 1.359 3.220
C -0.075 3.352 2.907
H -1.992 -0.253 2.157
C 1.083 0.512 -0.122
H -1.684 -1.053 -4.039
H 0.842 2.538 0.343
C -0.537 -1.074 0.903
H 1.853 -3.048 -1.229
H 0.582 4.679 4.043
C -0.633 -0.960 -2.174
C 0.653 -0.923 -0.002
C 0.805 -3.147 -3.101
H -1.192 -0.107 -1.810
C 0.364 -1.514 -1.370
H -0.930 -2.077 1.018
O -0.375 4.148 2.057
O 0.501 3.718 4.071
SMILES: O=C(O)C[C@@H]1C=C[C@@H](c2ccccc2)C=C1